Tautomeric equilibria (calculated, gas phase, 298.15 K, ±1.9 kJ/mol):

tautomer A: tautomer B, ΔH (A to B) (kJ/mol), ΔG (A to B) (kJ/mol)
C=C(O)N1CCC(CN)C1: CC(=O)N1CCC(CN)C1, -104.3, -104.6